Deprotonation enthalpies (calculated, isolated molecules, 298.15 K, ±0.6 kcal/mol)

N#CCNC(=O)c1cccc(C(F)(F)F)c1:

ion formed: atom; deprotonation enthalpy (kcal/mol)
N#CC[N-]C(=O)c1cccc(C(F)(F)F)c1: N; 331.0
N#C[CH-]NC(=O)c1cccc(C(F)(F)F)c1: C; 353.4

N#CCNC(=O)c1cccc(C2CC2)c1:

N#CC[N-]C(=O)c1cccc(C2CC2)c1: N; 337.5
N#C[CH-]NC(=O)c1cccc(C2CC2)c1: C; 359.4